**Electron affinities of radicals (calculated, isolated molecules, 298.15 K, ±2 kJ/mol)**

{"radical": "[CH2]S(=O)(=O)CC(N)C[N+](=O)[O-]", "anion": "[CH2-]S(=O)(=O)CC(N)C[N+](=O)[O-]", "electron_affinity_kj_per_mol": 273}
{"radical": "CS(=O)(=O)[CH]C(N)C[N+](=O)[O-]", "anion": "CS(=O)(=O)[CH-]C(N)C[N+](=O)[O-]", "electron_affinity_kj_per_mol": 253}
{"radical": "CS(=O)(=O)CC([NH])C[N+](=O)[O-]", "anion": "CS(=O)(=O)CC([NH-])C[N+](=O)[O-]", "electron_affinity_kj_per_mol": 212}
{"radical": "CC(C)C[N]C(=O)OCCN", "anion": "CC(C)C[N-]C(=O)OCCN", "electron_affinity_kj_per_mol": 271}